Relaxed molecules: computed positions (Å); atoms in no particular order

25
C10H11N3O
C -0.887 -0.797 -0.227
C 1.439 -0.017 -0.410
N 4.941 1.910 1.385
C -1.717 -0.177 0.706
H 1.499 0.692 1.483
H -3.043 -0.918 -2.843
C 2.595 2.031 0.210
N 0.730 -1.340 1.540
H 2.727 2.031 -0.871
C -3.022 0.164 0.364
C 0.547 -1.150 0.103
N 1.778 0.893 0.537
H -4.517 0.166 -1.176
H -0.726 -1.524 -2.236
H 1.605 -1.813 1.719
H -0.008 -1.928 1.904
H 2.112 2.961 0.504
C 3.915 1.964 0.855
C -1.374 -1.059 -1.507
O 1.764 0.062 -1.579
C -3.503 -0.101 -0.912
H 0.827 -2.022 -0.493
H -1.344 0.042 1.696
H -3.659 0.642 1.096
C -2.675 -0.711 -1.848

Bonds of each atom but hydrogen, with their lengths:
C1: C4 1.394, C11 1.513, C19 1.394
C2: C11 1.531, N12 1.356, O20 1.216
N3: C18 1.156
C4: C1 1.394, C10 1.391, H23 1.080
C7: H9 1.089, N12 1.439, H17 1.088, C18 1.471
N8: C11 1.461, H15 1.011, H16 1.011
C10: C4 1.391, C21 1.389, H24 1.082
C11: C1 1.513, C2 1.531, N8 1.461, H22 1.093
N12: C2 1.356, H5 1.007, C7 1.439
C18: N3 1.156, C7 1.471
C19: C1 1.394, H14 1.081, C25 1.389
O20: C2 1.216
C21: C10 1.389, H13 1.081, C25 1.391
C25: H6 1.081, C19 1.389, C21 1.391

Double bond: C2=O20
Triple bond: N3#C18
Aromatic bonds: C1:C4, C1:C19, C4:C10, C10:C21, C19:C25, C21:C25

SMILES: N#CCNC(=O)[C@@H](N)c1ccccc1

Atoms in the order of the SMILES: N3, C18, C7, N12, C2, O20, C11, N8, C1, C19, C25, C21, C10, C4

---

19
C6H9F2NO
H -2.165 -0.946 1.701
C 1.194 1.633 -0.890
F 2.814 1.625 -2.560
C -0.335 -2.075 1.807
O -0.573 1.104 1.253
F 2.358 3.523 -1.584
H -2.033 -0.525 -0.806
C -0.556 0.590 0.164
C -1.549 -1.561 1.045
H 0.289 -2.700 1.167
H -0.465 -1.283 -0.820
C -1.166 -0.743 -0.178
H -2.162 -2.401 0.719
C 1.808 2.373 -2.039
H 1.087 2.599 -2.821
N -0.014 1.262 -0.970
H 1.835 1.447 -0.025
H 0.270 -1.250 2.176
H -0.638 -2.675 2.664

Bonds of each atom but hydrogen, with their lengths:
C2: C14 1.498, N16 1.266, H17 1.093
F3: C14 1.358
C4: C9 1.523, H10 1.091, H18 1.088, H19 1.089
O5: C8 1.204
F6: C14 1.354
C8: O5 1.204, C12 1.505, N16 1.425
C9: H1 1.090, C4 1.523, C12 1.520, H13 1.090
C12: H7 1.093, C8 1.505, C9 1.520, H11 1.093
C14: C2 1.498, F3 1.358, F6 1.354, H15 1.087
N16: C2 1.266, C8 1.425

Double bonds: C2=N16, O5=C8

SMILES: CCCC(=O)/N=C/C(F)F

Atoms in the order of the SMILES: C4, C9, C12, C8, O5, N16, C2, C14, F3, F6

---

13
C2H6N2OS2
H 1.200 0.860 -1.385
H 2.152 -1.770 -0.713
O 0.295 -0.860 -0.905
H -2.864 2.073 0.732
C 1.143 -1.843 -0.311
N 0.790 0.417 -0.574
S 0.174 2.866 0.142
N -1.116 0.582 0.689
S -2.275 1.312 1.669
C -0.095 1.246 0.093
H 1.170 -1.720 0.771
H 0.706 -2.802 -0.574
H -1.279 -0.360 0.368

Bonds of each atom but hydrogen, with their lengths:
O3: C5 1.428, N6 1.409
C5: H2 1.089, O3 1.428, H11 1.089, H12 1.086
N6: H1 1.011, O3 1.409, C10 1.384
S7: C10 1.643
N8: S9 1.684, C10 1.356, H13 1.008
S9: H4 1.343, N8 1.684
C10: N6 1.384, S7 1.643, N8 1.356

Double bond: S7=C10

SMILES: CONC(=S)NS

Atoms in the order of the SMILES: C5, O3, N6, C10, S7, N8, S9